Geometry (calculated, isolated molecules, Å, at the energy minimum)

30
C11H14N2O3
H -0.69 -0.74 2.16
H -1.13 3.36 -0.88
C -2.18 0.37 0.27
H -2.69 -1.47 -0.69
H 4.95 -0.31 -2.51
O 1.78 0.51 -0.81
C -2.01 -1.12 0.09
H -2.27 -1.64 1.02
C 1.70 -1.76 0.01
C -0.63 -1.52 -0.38
C -3.21 2.26 1.33
O 3.43 -0.93 -1.34
H 0.69 0.26 1.69
N 0.39 -1.48 0.53
H -3.65 0.22 1.84
C -3.07 0.88 1.21
C 0.33 -0.77 1.79
N -2.53 3.14 0.60
H 2.38 -2.00 0.83
C -1.68 2.64 -0.30
H 1.66 -2.61 -0.66
O -0.43 -1.89 -1.53
H -3.90 2.67 2.06
C -1.47 1.28 -0.50
H 0.94 -1.29 2.53
H 4.30 0.96 -1.43
C 2.28 -0.58 -0.75
H -0.74 0.95 -1.23
H 3.39 0.48 -2.87
C 4.05 0.13 -2.09
SMILES: COC(=O)CN(C)C(=O)Cc1ccncc1

31
C9H19NO2
C -1.16 1.88 -0.62
H -2.61 0.79 1.41
C -0.65 -2.97 -1.42
H -0.53 2.66 -1.05
H 1.64 -0.69 -2.08
H 1.37 -3.44 0.10
C -0.70 2.71 1.69
N 1.03 -0.14 -0.16
H -2.18 2.26 -0.56
C 0.78 0.99 0.73
H -1.16 1.02 -1.29
C 1.47 -2.55 -0.52
C -1.59 0.41 1.35
H -0.35 2.45 2.69
C -0.67 1.48 0.78
H -0.07 3.50 1.30
H 1.05 0.95 -1.93
H -1.72 3.10 1.77
H 2.65 0.55 -1.31
O 0.81 -1.60 1.57
H 1.42 1.81 0.40
H -1.26 0.09 2.34
C 1.64 0.18 -1.44
O 0.71 -2.67 -1.69
H 2.51 -2.45 -0.83
H -0.73 -3.90 -0.84
C 1.08 -1.38 0.39
H 1.08 0.70 1.74
H -1.60 -0.48 0.71
H -1.13 -2.17 -0.86
H -1.14 -3.10 -2.38
SMILES: COCC(=O)N(C)CC(C)(C)C

28
C8H17NO2
H 3.06 -1.66 0.94
H 0.39 1.07 -2.66
H -0.67 0.20 1.98
H -2.99 0.62 -1.39
H -3.50 2.05 -2.32
C -2.84 1.18 -2.31
H 0.67 -0.89 3.74
H -0.10 2.23 0.96
H -3.08 0.54 -3.16
C 1.21 -1.44 2.97
H 2.11 -0.89 -0.33
C -0.15 -0.36 1.20
O -0.79 -1.42 -1.25
H 0.70 -2.40 2.83
C -0.53 -0.23 -1.19
H -0.81 -0.08 -3.27
C 2.04 -1.45 0.60
H -0.69 -1.29 1.03
N -0.22 0.41 -0.03
H 1.79 0.28 1.85
H 2.21 -1.65 3.35
H 1.35 1.82 0.04
C -0.58 0.62 -2.46
H -0.13 2.36 -0.79
C 1.27 -0.67 1.66
H 1.54 -2.39 0.39
O -1.52 1.67 -2.42
C 0.26 1.78 0.04
SMILES: COCC(=O)N(C)CC(C)C

26
C8H15NO2
C -0.02 0.11 2.88
C 0.06 -2.63 -1.37
H -1.15 -1.27 -2.64
O 1.12 0.05 2.04
H -2.13 -2.20 -1.42
H 1.53 2.06 2.29
N 0.07 1.10 -0.55
H -0.65 1.44 -2.47
H -0.91 0.42 2.33
H 0.97 -0.16 -1.92
C -1.16 -1.81 -1.71
H -1.90 0.99 -1.29
C -0.98 1.56 -1.43
C 0.38 1.85 0.54
C 1.44 1.31 1.50
O -0.16 2.93 0.78
H 0.15 0.81 3.70
H -0.17 -0.89 3.28
H 0.87 -2.62 -2.08
H 2.40 1.21 1.00
H -1.17 2.61 -1.23
H -0.08 -3.57 -0.85
H -0.56 -1.46 0.40
H 1.59 -0.30 -0.28
C 0.68 -0.18 -0.86
C -0.22 -1.36 -0.63
SMILES: COCC(=O)N(C)CC1CC1